A relaxed molecule: computed positions (Å); atoms in the order of the SMILES, hydrogens last

atom x y z
N1 1.74 0.43 -2.66
C2 1.33 0.38 -1.58
C3 0.83 0.34 -0.21
C4 -0.57 -0.26 -0.13
O5 -1.21 -0.65 -1.06
C6 -1.10 -0.32 1.31
O7 -0.47 0.08 2.24
Br8 -2.85 -1.08 1.47
H9 0.81 1.34 0.22
H10 1.50 -0.25 0.41

Bonds of each atom but hydrogen, with their lengths:
N1: C2 1.16
C2: N1 1.16, C3 1.46
C3: C2 1.46, C4 1.53, H9 1.09, H10 1.09
C4: C3 1.53, O5 1.19, C6 1.54
O5: C4 1.19
C6: C4 1.54, O7 1.19, Br8 1.91
O7: C6 1.19
Br8: C6 1.91

Double bonds: C4=O5, C6=O7
Triple bond: N1#C2

SMILES: N#CCC(=O)C(=O)Br